Calculated isomers (isolated molecules, 298.15 K)

**C10H14N2OS (±1 kJ/mol)**

isomer,relative enthalpy (kJ/mol)
C#C[C@H]1CC[C@]2(O)N[C@H]3N[C@H]3[C@@H]2SC1,0.0
C#C[C@H]1CC[C@]2(O)N[C@H]3N[C@H]3[C@H]2SC1,13.2

**C3H8BBrO4 (±0.8 kJ/mol)**

isomer,relative enthalpy (kJ/mol)
OB(O)[C@H](O)[C@H](O)CBr,0.0
OB(O)[C@H](O)[C@@H](O)CBr,5.4

**C8H11NO4 (±1 kJ/mol)**

isomer,relative enthalpy (kJ/mol)
CC(=O)N[C@H](C=O)/C=C\OC(C)=O,0.0
CC(=O)N[C@H](C=O)/C=C/OC(C)=O,10.8

**C12H11F3N6OS (±1.4 kJ/mol)**

isomer,relative enthalpy (kJ/mol)
C[C@H]1CCCc2nnc(/C=N\c3snnc3OC(F)(F)F)nc21,0.0
C[C@H]1CCCc2nnc(/C=N/c3snnc3OC(F)(F)F)nc21,2.3

**C4H8O2Si (±1.4 kJ/mol)**

isomer,relative enthalpy (kJ/mol)
C/C(=C/[SiH3])C(=O)O,0.0
O=C/C=C(\O)C[SiH3],34.5
COC(=O)/C=C\[SiH3],54.0
O=C[C@H]([SiH3])/C=C\O,94.0
O=C[SiH2]C[C@H]1CO1,179.3
C#CCC(O)(O)[SiH3],200.7

**C8H8F3P (±2 kJ/mol)**

isomer,relative enthalpy (kJ/mol)
C[P@H]c1ccc(C(F)(F)F)cc1,0.0
FC(F)(F)c1ccc(CP)cc1,5.8
Fc1ccc([P@H]CC(F)F)cc1,45.9
Fc1ccc(C[P@H]C(F)F)cc1,72.8

**C6H7N3O (±1.9 kJ/mol)**

isomer,relative enthalpy (kJ/mol)
NC(=O)c1ccnc(N)c1,0.0
CC(=O)Nc1cccnn1,124.3

**C8H13PS (±0.8 kJ/mol)**

isomer,relative enthalpy (kJ/mol)
CP(C)/C=C/C=C/C=C/S,0.0
CP(C)/C=C/C=C/C=C\S,2.8
CP(C)/C=C/C=C\C=C\S,5.8
CP(C)/C=C/C=C\C=C/S,6.7